**Isomers (computed, isolated molecules, 298.15 K)**

C11H14N2O2 (±3 kJ/mol):

{"isomer": "CC(=O)[C@H](N)C(=O)NCc1ccccc1", "enthalpy_above_the_lowest_of_these_kj_per_mol": 0.0}
{"isomer": "Cc1ccc(CNC(=O)[C@H](N)C=O)cc1", "enthalpy_above_the_lowest_of_these_kj_per_mol": 20.1}
{"isomer": "N[C@H](C=O)C(=O)NCCc1ccccc1", "enthalpy_above_the_lowest_of_these_kj_per_mol": 21.1}
{"isomer": "N[C@H](Cc1ccccc1)C(=O)NCC=O", "enthalpy_above_the_lowest_of_these_kj_per_mol": 30.2}

C8H15N (±0.8 kJ/mol):

{"isomer": "C/C=C/C=N/C(C)(C)C", "enthalpy_above_the_lowest_of_these_kj_per_mol": 0.0}
{"isomer": "C/C=C\\C=N\\C(C)(C)C", "enthalpy_above_the_lowest_of_these_kj_per_mol": 7.9}
{"isomer": "C/C=C/C=N\\C(C)(C)C", "enthalpy_above_the_lowest_of_these_kj_per_mol": 21.5}
{"isomer": "C/C=C\\C=N/C(C)(C)C", "enthalpy_above_the_lowest_of_these_kj_per_mol": 31.3}

C7H12OS (±0.8 kJ/mol):

{"isomer": "CO[C@H]1C[C@@H]2CCS[C@@H]21", "enthalpy_above_the_lowest_of_these_kj_per_mol": 0.0}
{"isomer": "CO[C@H]1C[C@H]2CCS[C@H]21", "enthalpy_above_the_lowest_of_these_kj_per_mol": 0.1}
{"isomer": "CO[C@H]1C[C@H]2CCS[C@@H]21", "enthalpy_above_the_lowest_of_these_kj_per_mol": 74.8}
{"isomer": "CO[C@H]1C[C@@H]2CCS[C@H]21", "enthalpy_above_the_lowest_of_these_kj_per_mol": 85.8}

C7H7NO3 (±0.9 kJ/mol):

{"isomer": "C#C[C@H]1C[C@H](C(N)=O)OC1=O", "enthalpy_above_the_lowest_of_these_kj_per_mol": 0.0}
{"isomer": "C#C[C@H]1C[C@@H](C(N)=O)OC1=O", "enthalpy_above_the_lowest_of_these_kj_per_mol": 0.9}

C14H22F3NOS (±1.3 kJ/mol):

{"isomer": "C=C[C@H]1CC[C@H](OC[C@@]2(C)C[C@](C)(C(F)(F)F)S2)CN1", "enthalpy_above_the_lowest_of_these_kj_per_mol": 0.0}
{"isomer": "C=C[C@H]1CC[C@H](OC[C@]2(C)C[C@@](C)(C(F)(F)F)S2)CN1", "enthalpy_above_the_lowest_of_these_kj_per_mol": 0.3}
{"isomer": "C=C[C@H]1CC[C@H](OC[C@@]2(C)C[C@@](C)(C(F)(F)F)S2)CN1", "enthalpy_above_the_lowest_of_these_kj_per_mol": 4.2}
{"isomer": "C=C[C@H]1CC[C@H](OC[C@]2(C)C[C@](C)(C(F)(F)F)S2)CN1", "enthalpy_above_the_lowest_of_these_kj_per_mol": 4.2}

C12H16O2 (±1 kJ/mol):

{"isomer": "COC/C=C(\\O)Cc1ccc(C)cc1", "enthalpy_above_the_lowest_of_these_kj_per_mol": 0.0}
{"isomer": "COC/C=C(/O)Cc1ccc(C)cc1", "enthalpy_above_the_lowest_of_these_kj_per_mol": 17.7}